Electron affinities of radicals, calculated (gas phase, 298.15 K, machine-learned potential, ±0.5 kcal/mol)

radical	anion	electron affinity (kcal/mol)
FC(F)(F)c1cccc([S])n1	FC(F)(F)c1cccc([S-])n1	69.8